Bond strengths, computed (gas phase, 298.15 K, ±0.5 kcal/mol):

NCC(C(=O)O)C(=O)O:

bond	radicals formed	bond dissociation enthalpy (kcal/mol)
C-O	NCC([C]=O)C(=O)O + [OH]	111.5
O-H	NCC(C([O])=O)C(=O)O + [H]	110.1
N-H	[NH]CC(C(=O)O)C(=O)O + [H]	102.2
C-H	N[CH]C(C(=O)O)C(=O)O + [H]	95.8
C-N	[NH2] + [CH2]C(C(=O)O)C(=O)O	91.0
C-H	NC[C](C(=O)O)C(=O)O + [H]	89.9
C-C	NC[CH]C(=O)O + O=[C]O	87.1
C-C	[CH2]N + O=C(O)[CH]C(=O)O	79.1

O=C(O)C(C(=O)O)C(=O)O:

bond	radicals formed	bond dissociation enthalpy (kcal/mol)
O-H	[O]C(=O)C(C(=O)O)C(=O)O + [H]	117.5
C-O	O=[C]C(C(=O)O)C(=O)O + [OH]	115.9
C-H	O=C(O)[C](C(=O)O)C(=O)O + [H]	89.3
C-C	O=[C]O + O=C(O)[CH]C(=O)O	85.2

O=C(O)C(C(=O)O)C(F)F:

bond	radicals formed	bond dissociation enthalpy (kcal/mol)
C-F	O=C(O)C([CH]F)C(=O)O + [F]	120.4
O-H	[O]C(=O)C(C(=O)O)C(F)F + [H]	111.7
C-O	O=[C]C(C(=O)O)C(F)F + [OH]	109.5
C-H	O=C(O)C([C](F)F)C(=O)O + [H]	104.0
C-H	O=C(O)[C](C(=O)O)C(F)F + [H]	94.1
C-C	O=[C]O + O=C(O)[CH]C(F)F	83.9
C-C	O=C(O)[CH]C(=O)O + F[CH]F	83.1

O=C(O)C(C(=O)O)C1CO1:

bond	radicals formed	bond dissociation enthalpy (kcal/mol)
O-H	[O]C(=O)C(C(=O)O)C1CO1 + [H]	112.4
C-O	O=[C]C(C(=O)O)C1CO1 + [OH]	111.3
C-H	O=C(O)C(C(=O)O)C1[CH]O1 + [H]	106.1
C-H	O=C(O)C([C]1CO1)C(=O)O + [H]	105.0
C-C	O=C(O)[CH]C(=O)O + [CH]1CO1	87.7
C-H	O=C(O)[C](C(=O)O)C1CO1 + [H]	87.7
C-C	O=[C]O + O=C(O)[CH]C1CO1	81.5

O=C(O)C(C(=O)O)c1ccc(Cl)cc1:

bond	radicals formed	bond dissociation enthalpy (kcal/mol)
C-H	O=C(O)C(C(=O)O)c1c[c]c(Cl)cc1 + [H]	114.7
C-H	O=C(O)C(C(=O)O)c1[c]cc(Cl)cc1 + [H]	113.2
O-H	[O]C(=O)C(C(=O)O)c1ccc(Cl)cc1 + [H]	110.4
C-O	O=[C]C(C(=O)O)c1ccc(Cl)cc1 + [OH]	109.1
C-Cl	O=C(O)C(C(=O)O)c1cc[c]cc1 + [Cl]	97.1
C-C	O=C(O)[CH]C(=O)O + Clc1cc[c]cc1	93.6
C-H	O=C(O)[C](C(=O)O)c1ccc(Cl)cc1 + [H]	88.1
C-C	O=[C]O + O=C(O)[CH]c1ccc(Cl)cc1	71.5

O=C(O)C(C(=O)O)c1ccccc1:

bond	radicals formed	bond dissociation enthalpy (kcal/mol)
C-H	O=C(O)C(C(=O)O)c1c[c]ccc1 + [H]	113.1
C-H	O=C(O)C(C(=O)O)c1cc[c]cc1 + [H]	113.1
C-H	O=C(O)C(C(=O)O)c1[c]cccc1 + [H]	112.8
O-H	[O]C(=O)C(C(=O)O)c1ccccc1 + [H]	110.0
C-O	O=[C]C(C(=O)O)c1ccccc1 + [OH]	108.9
C-C	O=C(O)[CH]C(=O)O + [c]1ccccc1	93.1
C-H	O=C(O)[C](C(=O)O)c1ccccc1 + [H]	87.8
C-C	O=[C]O + O=C(O)[CH]c1ccccc1	71.9

O=C(O)C(C(=O)O)c1ccco1:

bond	radicals formed	bond dissociation enthalpy (kcal/mol)
C-H	O=C(O)C(C(=O)O)c1[c]cco1 + [H]	120.8
C-H	O=C(O)C(C(=O)O)c1cc[c]o1 + [H]	120.5
C-H	O=C(O)C(C(=O)O)c1c[c]co1 + [H]	120.4
O-H	[O]C(=O)C(C(=O)O)c1ccco1 + [H]	110.2
C-O	O=[C]C(C(=O)O)c1ccco1 + [OH]	108.6
C-C	O=C(O)[CH]C(=O)O + [c]1ccco1	100.4
C-H	O=C(O)[C](C(=O)O)c1ccco1 + [H]	75.6
C-C	O=[C]O + O=C(O)[CH]c1ccco1	65.5

O=C(O)C(C(=O)O)c1cccs1:

bond	radicals formed	bond dissociation enthalpy (kcal/mol)
C-H	O=C(O)C(C(=O)O)c1cc[c]s1 + [H]	117.8
C-H	O=C(O)C(C(=O)O)c1[c]ccs1 + [H]	115.8
C-H	O=C(O)C(C(=O)O)c1c[c]cs1 + [H]	115.5
O-H	[O]C(=O)C(C(=O)O)c1cccs1 + [H]	109.8
C-O	O=[C]C(C(=O)O)c1cccs1 + [OH]	108.5
C-C	O=C(O)[CH]C(=O)O + [c]1cccs1	96.6
C-H	O=C(O)[C](C(=O)O)c1cccs1 + [H]	76.2
C-C	O=[C]O + O=C(O)[CH]c1cccs1	65.8